Calculated reaction enthalpies from bond strengths (isolated molecules, 298.15 K, bond dissociation enthalpies in kJ/mol, machine-learned potential, ±2 kJ/mol)

Sc1cc(-c2ccccc2)c(C2CC2)o1 + CCl -> Cc1ccccc1 + Sc1cc(Cl)c(C2CC2)o1: ΔH 24 kJ/mol
  broken: C-C in Sc1cc(-c2ccccc2)c(C2CC2)o1 524, C-Cl in CCl 350
  formed: C-C in Cc1ccccc1 431, C-Cl in Sc1cc(Cl)c(C2CC2)o1 419

COC(=O)C(C)(C)CSC + CCl -> C + COC(=O)C(C)(C)CSCCl: ΔH -17 kJ/mol
  broken: H-C in COC(=O)C(C)(C)CSC 391, C-Cl in CCl 350
  formed: H-C in C 438, C-Cl in COC(=O)C(C)(C)CSCCl 320